Vibrations, calculated (gas phase, harmonic)

**Oc1nnon1, CHN3O2**

Frequencies (harmonic, cm-1): 330, 403, 438, 645, 740, 756, 758, 938, 1048, 1088, 1214, 1394, 1523, 1645, 3819
Zero-point energy: 100 kJ/mol
Entropy at 298.15 K (vibrations below 60 cm^-1 counted as 60): 289.8 J/(mol K)
Rotational constants (GHz): 10.163, 4.011, 2.876

**O=NO/C=C\CS, C3H5NO2S**

Frequencies (harmonic, cm-1): 37, 81, 146, 162, 227, 266, 325, 474, 505, 682, 714, 768, 782, 845, 943, 1005, 1027, 1129, 1230, 1267, 1286, 1410, 1483, 1702, 1756, 2707, 3074, 3141, 3196, 3216
Zero-point energy: 213 kJ/mol
Entropy at 298.15 K (vibrations below 60 cm^-1 counted as 60): 378.9 J/(mol K)
Rotational constants (GHz): 6.341, 0.811, 0.757

**CN(C)c1cccc2[nH]c(CN/C=N/O)cc12, C12H16N4O**

Frequencies (harmonic, cm-1): 26, 40, 57, 86, 120, 131, 157, 183, 190, 224, 253, 291, 301, 307, 324, 346, 375, 387, 395, 414, 444, 491, 520, 554, 578, 600, 629, 645, 677, 709, 743, 786, 807, 823, 867, 869, 936, 956, 961, 969, 985, 1020, 1062, 1068, 1079, 1085, 1124, 1167, 1176, 1183, 1211, 1220, 1234, 1250, 1258, 1290, 1305, 1346, 1367, 1388, 1400, 1441, 1444, 1459, 1466, 1472, 1493, 1506, 1508, 1510, 1515, 1527, 1551, 1607, 1640, 1656, 1711, 2959, 2968, 3034, 3080, 3082, 3083, 3133, 3151, 3160, 3184, 3200, 3216, 3254, 3593, 3675, 3858
Zero-point energy: 721 kJ/mol
Entropy at 298.15 K (vibrations below 60 cm^-1 counted as 60): 536.0 J/(mol K)
Rotational constants (GHz): 1.111, 0.188, 0.167

**C[C@@H](CCCO)OC(=O)CCCO, C9H18O4**

Frequencies (harmonic, cm-1): 46, 63, 65, 88, 93, 124, 146, 171, 212, 240, 252, 264, 294, 312, 346, 385, 418, 437, 472, 494, 571, 608, 651, 736, 775, 830, 850, 873, 909, 912, 930, 947, 966, 1017, 1044, 1052, 1071, 1100, 1113, 1123, 1146, 1172, 1183, 1223, 1225, 1257, 1266, 1306, 1308, 1319, 1364, 1380, 1390, 1396, 1399, 1405, 1413, 1425, 1452, 1460, 1475, 1482, 1484, 1487, 1498, 1511, 1516, 1528, 1802, 3004, 3012, 3029, 3036, 3048, 3052, 3060, 3062, 3074, 3080, 3087, 3097, 3104, 3118, 3132, 3161, 3736, 3826
Zero-point energy: 718 kJ/mol
Entropy at 298.15 K (vibrations below 60 cm^-1 counted as 60): 506.1 J/(mol K)
Rotational constants (GHz): 1.108, 0.589, 0.477